Conformers, calculated (gas phase, atoms numbered as in the SMILES, hydrogens last, ±0.1 kcal/mol)

**N#Cc1ccc(/C=C\Cc2ccc(N)cc2)cc1**

| conformer | shape | relative energy (kcal/mol) |
| --- | --- | --- |
| 1 | C5-C6-C7-C8 -144°; C7-C8-C9-C10 -105°; C8-C9-C10-C11 -159°; C12-C13-N14-H27 27° | 0.00 |
| 2 | C5-C6-C7-C8 37°; C7-C8-C9-C10 -106°; C8-C9-C10-C11 -156°; C12-C13-N14-H27 27° | 0.00 |
| 3 | C5-C6-C7-C8 -138°; C7-C8-C9-C10 126°; C8-C9-C10-C11 -71°; C12-C13-N14-H27 -27° | 0.63 |

**N#Cc1ccc(C/C=C\C(F)F)cc1**

| conformer | shape | relative energy (kcal/mol) |
| --- | --- | --- |
| 1 | C5-C6-C7-C8 114°; C6-C7-C8-C9 111°; C8-C9-C10-F11 -99° | 0.00 |
| 2 | C5-C6-C7-C8 -120°; C6-C7-C8-C9 -108°; C8-C9-C10-F11 -132° | 0.01 |
| 3 | C5-C6-C7-C8 -55°; C6-C7-C8-C9 113°; C8-C9-C10-F11 -113° | 0.04 |

**N#Cc1ccc(C/C=C/C=O)cc1**

| conformer | shape | relative energy (kcal/mol) |
| --- | --- | --- |
| 1 | C5-C6-C7-C8 -89°; C6-C7-C8-C9 0°; C8-C9-C10-O11 180° | 0.00 |
| 2 | C5-C6-C7-C8 -131°; C6-C7-C8-C9 -120°; C8-C9-C10-O11 -180° | 0.19 |
| 3 | C5-C6-C7-C8 -78°; C6-C7-C8-C9 120°; C8-C9-C10-O11 -180° | 0.21 |
| 4 | C5-C6-C7-C8 -89°; C6-C7-C8-C9 0°; C8-C9-C10-O11 0° | 1.62 |
| 5 | C5-C6-C7-C8 -86°; C6-C7-C8-C9 119°; C8-C9-C10-O11 -2° | 2.27 |